Distorted molecules, computed positions (bohr), displacements from the relaxed shape (bohr), forces (hartree/bohr, ±0.00018) and work on the way back, half of force times distance (hartree). Atoms in the order of the SMILES, hydrogens last

CCC(=O)SC[S@](C)=O

{"atoms": ["C", "C", "C", "O", "S", "C", "S", "C", "O", "H", "H", "H", "H", "H", "H", "H", "H", "H", "H"],
 "positions": [[1.449, 1.85, 5.524], [-0.507, 2.507, 3.532], [0.193, 1.51, 0.95], [2.194, 0.558, 0.432], [-2.293, 1.927, -1.308], [-0.775, 0.718, -4.082], [-1.905, -2.403, -4.977], [-0.348, -4.135, -2.512], [-0.563, -3.012, -7.355], [0.879, 2.61, 7.347], [3.283, 2.632, 5.031], [1.708, -0.594, 5.737], [-0.734, 4.549, 3.347], [-2.371, 1.767, 4.015], [1.262, 0.645, -3.79], [-1.238, 1.926, -5.678], [1.676, -3.808, -2.653], [-0.794, -6.113, -2.841], [-1.071, -3.542, -0.682]],
 "displacements": [[0.0, 0.0, 0.0], [0.0, 0.0, 0.0], [0.0, 0.0, 0.0], [0.0, 0.0, 0.0], [0.0, 0.0, 0.0], [0.0, 0.0, 0.0], [0.0, 0.0, 0.0], [0.0, 0.0, 0.0], [0.0, 0.0, 0.0], [0.0, 0.0, 0.0], [0.0, 0.0, 0.0], [0.044, -0.408, 0.034], [0.0, 0.0, 0.0], [0.0, 0.0, 0.0], [0.0, 0.0, 0.0], [0.0, 0.0, 0.0], [0.0, 0.0, 0.0], [0.0, 0.0, 0.0], [0.0, 0.0, 0.0]],
 "forces": [[0.0058, -0.0654, 0.0054], [0.0003, -0.0048, 0.0001], [0.0013, -0.0005, -0.0007], [-0.0013, 0.0008, 0.0002], [0.0, 0.0001, 0.0002], [-0.0003, -0.0001, -0.0003], [0.0, 0.0, 0.0003], [0.0001, 0.0001, -0.0003], [0.0001, 0.0, -0.0002], [0.0001, -0.0038, 0.0007], [0.0009, -0.0041, 0.0], [-0.0079, 0.0771, -0.0065], [0.0007, 0.0007, 0.0006], [0.0001, 0.0001, 0.0], [0.0002, 0.0, 0.0002], [0.0, 0.0, 0.0], [-0.0001, -0.0001, 0.0], [0.0001, 0.0, 0.0], [-0.0001, 0.0, 0.0003]],
 "work": [[0.0], [0.0], [0.0], [0.0], [0.0], [0.0], [0.0], [0.0], [0.0], [0.0], [0.0], [0.016], [0.0], [0.0], [0.0], [0.0], [0.0], [0.0], [0.0]]}

Sum of the work: 0.0160 hartree. Energy above the relaxed shape: 0.0196 hartree

C[C@H](O)CF

{"atoms": ["C", "C", "O", "C", "F", "H", "H", "H", "H", "H", "H", "H"],
 "positions": [[2.297, -0.235, 1.459], [-0.405, 0.177, 0.548], [-1.653, -2.023, 1.512], [-0.998, 0.69, -1.935], [-3.535, 1.059, -2.157], [2.684, -0.638, 3.013], [2.748, -1.963, -0.122], [3.632, 1.093, 0.579], [-0.9, 1.974, 2.05], [-3.503, -1.667, 1.02], [-0.736, -0.77, -2.788], [-0.04, 2.355, -2.456]],
 "displacements": [[-0.077, 0.119, 0.327], [-0.004, -0.004, -0.186], [0.112, -0.034, 0.001], [-0.045, -0.067, 0.065], [0.001, -0.117, 0.116], [-0.03, 0.188, -0.09], [-0.218, -0.013, -0.097], [0.117, -0.195, -0.063], [0.076, 0.161, 0.181], [0.012, 0.033, -0.11], [-0.281, 0.079, 0.404], [-0.071, -0.097, 0.175]],
 "forces": [[-0.0305, 0.0173, -0.3666], [0.0162, 0.0321, 0.2014], [-0.0601, 0.021, -0.0281], [-0.036, 0.1519, 0.0456], [-0.0321, 0.0123, -0.0004], [0.0467, -0.0664, 0.252], [0.0016, 0.0282, 0.0537], [-0.0073, 0.0077, 0.0128], [-0.0054, -0.0376, -0.046], [0.0462, -0.0171, 0.0174], [0.0475, -0.1657, -0.1212], [0.0133, 0.0163, -0.0207]],
 "work": [[0.0577], [0.0188], [0.0037], [0.0028], [0.0008], [0.0183], [0.003], [0.0016], [0.0074], [0.001], [0.0377], [0.0031]]}

Sum of the work: 0.1558 hartree. Energy above the relaxed shape: 0.1429 hartree

NC(=O)N(CF)C(=O)O

{"atoms": ["N", "C", "O", "N", "C", "F", "C", "O", "O", "H", "H", "H", "H", "H"],
 "positions": [[-0.444, -3.516, 0.98], [-0.866, -1.34, 0.487], [-3.791, -0.86, 1.006], [0.06, 0.64, -0.333], [2.555, -0.004, -1.134], [4.058, -0.617, 0.936], [-0.634, 3.257, -0.47], [0.878, 4.803, -1.135], [-2.981, 3.767, 0.154], [1.403, -3.594, 1.413], [-1.581, -4.779, 1.822], [2.511, -1.661, -2.343], [3.367, 1.629, -2.06], [-3.859, 2.167, 0.559]],
 "displacements": [[0.0, 0.0, 0.0], [0.675, -0.111, -0.119], [0.0, 0.0, 0.0], [0.0, 0.0, 0.0], [0.0, 0.0, 0.0], [0.0, 0.0, 0.0], [0.0, 0.0, 0.0], [0.0, 0.0, 0.0], [0.0, 0.0, 0.0], [0.0, 0.0, 0.0], [0.0, 0.0, 0.0], [0.0, 0.0, 0.0], [0.0, 0.0, 0.0], [0.0, 0.0, 0.0]],
 "forces": [[0.1113, -0.1305, 0.0272], [-0.3527, 0.1021, 0.0504], [0.101, -0.012, -0.0178], [0.1205, 0.0397, -0.0465], [0.0325, 0.0251, -0.0161], [-0.0038, -0.0003, 0.0], [-0.037, 0.0271, 0.0084], [0.0047, -0.0114, -0.0001], [0.0213, 0.0091, -0.0074], [0.015, -0.031, 0.0022], [-0.0134, 0.0126, -0.0028], [-0.0003, -0.0005, -0.0009], [0.0035, -0.0014, -0.002], [-0.0027, -0.0285, 0.0053]],
 "work": [[0.0], [0.1277], [0.0], [0.0], [0.0], [0.0], [0.0], [0.0], [0.0], [0.0], [0.0], [0.0], [0.0], [0.0]]}

Sum of the work: 0.1277 hartree. Energy above the relaxed shape: 0.1540 hartree

C/N=C(\[SiH3])Cc1ccc(Cl)cc1

{"atoms": ["C", "N", "C", "Si", "C", "C", "C", "C", "C", "Cl", "C", "C", "H", "H", "H", "H", "H", "H", "H", "H", "H", "H", "H", "H"],
 "positions": [[5.507, 1.078, 3.71], [2.965, 0.175, 3.83], [2.074, -1.02, 2.043], [3.846, -2.083, -0.982], [-0.706, -1.797, 2.165], [-2.18, -0.471, 0.221], [-2.382, 2.11, 0.189], [-3.707, 3.399, -1.646], [-5.063, 2.013, -3.542], [-6.669, 3.682, -5.819], [-4.992, -0.573, -3.515], [-3.533, -1.789, -1.664], [6.511, 0.734, 1.894], [5.644, 3.204, 4.124], [6.651, 0.2, 5.275], [6.108, -3.495, -0.374], [4.551, 0.212, -2.495], [2.129, -3.652, -2.451], [-1.324, -1.349, 3.958], [-0.834, -3.874, 1.895], [-1.316, 3.158, 1.602], [-3.894, 5.429, -1.663], [-5.845, -1.636, -4.998], [-3.451, -3.844, -1.73]],
 "displacements": [[-0.052, -0.011, -0.007], [0.003, -0.058, 0.0], [0.012, 0.034, 0.047], [0.033, -0.059, 0.017], [-0.019, 0.034, -0.002], [0.054, 0.016, 0.039], [-0.043, -0.039, 0.019], [0.008, -0.041, 0.006], [-0.07, -0.058, -0.049], [0.031, 0.015, -0.034], [-0.071, -0.026, 0.012], [0.002, 0.02, 0.02], [-0.015, 0.035, -0.036], [0.05, 0.084, 0.076], [0.034, 0.0, 0.032], [-0.021, -0.052, -0.011], [0.05, 0.02, 0.047], [0.022, 0.026, 0.005], [0.033, 0.013, -0.1], [0.025, -0.004, -0.003], [0.013, -0.039, -0.006], [-0.092, -0.049, -0.005], [0.083, -0.061, -0.025], [0.016, 0.009, -0.022]],
 "forces": [[0.0337, 0.0213, 0.0176], [0.0158, 0.0362, 0.0436], [-0.0225, -0.0389, -0.0518], [-0.0063, 0.0228, 0.0008], [0.032, -0.0277, -0.0252], [-0.0303, -0.023, -0.0319], [0.0137, 0.0264, 0.0071], [-0.0257, -0.0118, -0.0231], [0.0206, 0.0253, 0.0282], [-0.003, -0.0003, -0.0031], [0.0158, -0.0069, 0.0077], [0.0027, -0.0023, 0.0036], [-0.0059, 0.0008, 0.0083], [-0.0084, -0.0304, -0.0078], [-0.0115, 0.0056, -0.0157], [0.0085, -0.0055, 0.0029], [-0.0012, -0.0079, 0.0032], [-0.0042, -0.0044, -0.0032], [-0.0156, 0.009, 0.0411], [-0.001, 0.011, 0.0011], [-0.0043, 0.0015, -0.0017], [0.004, 0.0012, 0.0015], [-0.0077, -0.0059, -0.0049], [0.001, 0.0039, 0.0018]],
 "work": [[0.0011], [0.001], [0.002], [0.0008], [0.0007], [0.0016], [0.0007], [-0.0001], [0.0021], [0.0], [0.0004], [0.0], [0.0001], [0.0018], [0.0004], [0.0], [0.0], [0.0001], [0.0023], [0.0], [0.0001], [0.0002], [0.0001], [0.0]]}

Sum of the work: 0.0155 hartree. Energy above the relaxed shape: 0.0154 hartree